# Calculated bonds broken and formed (gas phase, 298.15 K, bond dissociation enthalpies in kcal/mol, ±0.5 kcal/mol)

C=CC1CCCC(CN)O1 + water (O) -> C=CC1CCCC(CO)O1 + ammonia (N)
Broken: C-N in C=CC1CCCC(CN)O1 87.5, O-H in water (O) 118.6
Formed: C-O in C=CC1CCCC(CO)O1 96.7, N-H in ammonia (N) 107.2
ΔH = 206.1 - 203.9 = 2.2 kcal/mol

C=CC1CCCC(N(C)C)O1 + hydrogen chloride (Cl) -> C=CC1CCCC(Cl)O1 + dimethylamine (CNC)
Broken: C-N in C=CC1CCCC(N(C)C)O1 81.4, Cl-H in hydrogen chloride (Cl) 103.0
Formed: C-Cl in C=CC1CCCC(Cl)O1 85.2, N-H in dimethylamine (CNC) 93.8
ΔH = 184.4 - 179.0 = 5.4 kcal/mol